**Conformers, calculated (isolated molecules, atoms numbered as in the SMILES, hydrogens last, from a machine-learned potential, ±0.4 kJ/mol)**

CS(=O)(=O)[C@H]1[C@@H](B(O)O)CC[C@@H]1S(N)(=O)=O

conformer: shape | relative energy (kJ/mol)
1: C1-S2-C5-C6 164°; C5-C6-B7-O8 111°; C6-B7-O8-H22 177°; C6-B7-O9-H23 16°; C11-C12-S13-N14 66°; hydrogen bond O9-H···O3 1.95 Å | 0.00
2: C1-S2-C5-C6 -178°; C5-C6-B7-O8 -178°; C6-B7-O8-H22 179°; C6-B7-O9-H23 7°; C11-C12-S13-N14 59°; hydrogen bond O9-H···O3 1.76 Å | 0.54
3: C1-S2-C5-C6 163°; C5-C6-B7-O8 111°; C6-B7-O8-H22 177°; C6-B7-O9-H23 15°; C11-C12-S13-N14 66°; hydrogen bond O9-H···O4 1.95 Å | 4.00
4: C1-S2-C5-C6 159°; C5-C6-B7-O8 122°; C6-B7-O8-H22 180°; C6-B7-O9-H23 177°; C11-C12-S13-N14 175° | 22.25
5: C1-S2-C5-C6 -58°; C5-C6-B7-O8 101°; C6-B7-O8-H22 -178°; C6-B7-O9-H23 174°; C11-C12-S13-N14 64° | 31.16

CS(=O)(=O)[C@@H]1[C@@H](C(=O)O)C[C@@H]2CNC[C@H](C#N)[C@@]21CB(O)O

1: C1-S2-C5-C6 -110°; C5-C6-C7-O8 2°; C6-C7-O9-H28 179°; C15-C18-C19-B20 -57°; C18-C19-B20-O21 -110°; C10 on C11 axial; C16 on C15 axial; C19 on C18 axial; C5 on C18 equatorial | 0.00
2: C1-S2-C5-C6 15°; C5-C6-C7-O8 92°; C6-C7-O9-H28 175°; C15-C18-C19-B20 -177°; C18-C19-B20-O21 170°; C10 on C11 axial; C16 on C15 axial; C19 on C18 axial; C5 on C18 equatorial | 6.41
3: C1-S2-C5-C6 16°; C5-C6-C7-O8 -111°; C6-C7-O9-H28 -177°; C15-C18-C19-B20 -59°; C18-C19-B20-O21 76°; C10 on C11 axial; C16 on C15 axial; C19 on C18 axial; C5 on C18 equatorial | 11.39
4: C1-S2-C5-C6 -112°; C5-C6-C7-O8 97°; C6-C7-O9-H28 -2°; C15-C18-C19-B20 -54°; C18-C19-B20-O21 68°; C10 on C11 axial; C16 on C15 axial; C19 on C18 axial; C5 on C18 equatorial; hydrogen bond O9-H···O3 1.93 Å | 12.02
5: C1-S2-C5-C6 39°; C5-C6-C7-O8 72°; C6-C7-O9-H28 176°; C15-C18-C19-B20 -176°; C18-C19-B20-O21 158° | 25.77

CS(=O)(=O)[C@@H]1[C@@H](C(=O)O)C[C@H]2CNC[C@@H](C#N)[C@@]21CB(O)O

1: C1-S2-C5-C6 -162°; C5-C6-C7-O8 21°; C6-C7-O9-H28 -178°; C15-C18-C19-B20 -69°; C18-C19-B20-O21 156° | 0.00
2: C1-S2-C5-C6 -60°; C5-C6-C7-O8 -105°; C6-C7-O9-H28 -177°; C15-C18-C19-B20 -70°; C18-C19-B20-O21 -36° | 12.17
3: C1-S2-C5-C6 -60°; C5-C6-C7-O8 48°; C6-C7-O9-H28 -178°; C15-C18-C19-B20 -68°; C18-C19-B20-O21 -32° | 12.61
4: C1-S2-C5-C6 -61°; C5-C6-C7-O8 -10°; C6-C7-O9-H28 179°; C15-C18-C19-B20 -66°; C18-C19-B20-O21 -36° | 15.76

CS(=O)(=O)[C@@H]1[C@@H](C(=O)O)C[C@H]2CNC[C@H](C#N)[C@]21CB(O)O

1: C1-S2-C5-C6 -76°; C5-C6-C7-O8 6°; C6-C7-O9-H28 -179°; C15-C18-C19-B20 -75°; C18-C19-B20-O21 136°; C10 on C11 equatorial; C16 on C15 axial; C19 on C18 equatorial; C5 on C18 axial | 0.00
2: C1-S2-C5-C6 -61°; C5-C6-C7-O8 -109°; C6-C7-O9-H28 -178°; C15-C18-C19-B20 -164°; C18-C19-B20-O21 66°; C10 on C11 axial; C16 on C15 equatorial; C19 on C18 axial; C5 on C18 equatorial; hydrogen bond O22-H···O4 2.14 Å | 2.70
3: C1-S2-C5-C6 -163°; C5-C6-C7-O8 107°; C6-C7-O9-H28 2°; C15-C18-C19-B20 -168°; C18-C19-B20-O21 56°; C10 on C11 axial; C16 on C15 equatorial; C19 on C18 axial; C5 on C18 equatorial; hydrogen bond O9-H···O3 1.86 Å | 6.42
4: C1-S2-C5-C6 -155°; C5-C6-C7-O8 127°; C6-C7-O9-H28 -179°; C15-C18-C19-B20 43°; C18-C19-B20-O21 84°; C10 on C11 axial; C16 on C15 equatorial; C19 on C18 axial; C5 on C18 equatorial | 25.02
5: C1-S2-C5-C6 -80°; C5-C6-C7-O8 8°; C6-C7-O9-H28 1°; C15-C18-C19-B20 -70°; C18-C19-B20-O21 -55°; C10 on C11 equatorial; C16 on C15 axial; C19 on C18 equatorial; C5 on C18 axial | 27.90